Effects of one substituent (computed, isolated molecules, 298.15 K, ±2 kJ/mol)

Bond dissociation enthalpy:

substituent	molecule	product	bond dissociation enthalpy (kJ/mol)
ethynyl	C#CCC(C)C1CC1	C#C[CH]C(C)C1CC1 + [H]	377
carbamoyl	CC(CC(N)=O)C1CC1	CC([CH]C(N)=O)C1CC1 + [H]	398
hydroxy	CC(CO)C1CC1	CC([CH]O)C1CC1 + [H]	403
hydroxymethyl	CC(CCO)C1CC1	CC([CH]CO)C1CC1 + [H]	415
fluoro	CC(CF)C1CC1	CC([CH]F)C1CC1 + [H]	420

substituent	molecule	product	bond dissociation enthalpy (kJ/mol)
vinyl	C=Cc1cccc(OC(F)(F)F)c1	C=Cc1[c]c(OC(F)(F)F)ccc1 + [H]	474
methyl	Cc1cccc(OC(F)(F)F)c1	Cc1[c]c(OC(F)(F)F)ccc1 + [H]	476
H	FC(F)(F)Oc1ccccc1 (trifluoromethoxybenzene)	FC(F)(F)Oc1[c]cccc1 + [H]	477
acetamido	CC(=O)Nc1cccc(OC(F)(F)F)c1	CC(=O)Nc1[c]c(OC(F)(F)F)ccc1 + [H]	477
methoxymethyl	COCc1cccc(OC(F)(F)F)c1	COCc1[c]c(OC(F)(F)F)ccc1 + [H]	477

Loss of hydrogen from the alcohol:

substituent	molecule	product	reaction enthalpy (kJ/mol)
methyl	C#CC(O)CC	C#CC(=O)CC + [H][H]	63
H	C#CC(C)O	C#CC(C)=O + [H][H]	64
cyanomethyl	C#CC(O)CCC#N	C#CC(=O)CCC#N + [H][H]	70
4-(trifluoromethyl)phenyl	C#CC(O)Cc1ccc(C(F)(F)F)cc1	C#CC(=O)Cc1ccc(C(F)(F)F)cc1 + [H][H]	72
difluoromethyl	C#CC(O)CC(F)F	C#CC(=O)CC(F)F + [H][H]	75